Computed reaction energies (gas phase, 298.15 K, ±0.6 kcal/mol)

reaction	type	reaction enthalpy (kcal/mol)	Gibbs energy of reaction (kcal/mol)
CC(CCN)CCCO ⇌ CC(CCN)CCC=O + hydrogen ([H][H])	loss of hydrogen from the alcohol	17.1	6.3
CC(CCN)CCCO + methane (C) ⇌ CC(C)CCN + 1-propanol (CCCO)	exchange of groups with methane	2.8	-1.3
CC(CCN)CCCO + chlorine (ClCl) ⇌ NCCC(CCl)CCCO + hydrogen chloride (Cl)	chlorination of a saturated carbon	-29.0	-29.0
CC(CCN)CCCO ⇌ C=CCC(C)CCN + water (O)	loss of water	8.1	-4.8
CC(CCN)CCCO + chlorine (ClCl) ⇌ CC(CCN)CC(Cl)CO + hydrogen chloride (Cl)	chlorination of a saturated carbon	-32.7	-33.6
CC(CCN)CCCO + methane (C) ⇌ CC(C)CCCO + ethylamine (CCN)	exchange of groups with methane	2.7	-1.4
CCC(CN)CCO ⇌ C=CC(CC)CN + water (O)	loss of water	9.4	-2.8
CCC(CN)CCO + chlorine (ClCl) ⇌ CC(Cl)C(CN)CCO + hydrogen chloride (Cl)	chlorination of a saturated carbon	-29.9	-28.8
CCC(CN)CCO + methane (C) ⇌ propane (CCC) + NCCCCO	exchange of groups with methane	3.0	1.3
CCC(CN)CCO ⇌ CCC(CN)CC=O + hydrogen ([H][H])	loss of hydrogen from the alcohol	18.1	8.8
CCC(CN)CCO + chlorine (ClCl) ⇌ NCC(CCO)CCCl + hydrogen chloride (Cl)	chlorination of a saturated carbon	-27.3	-26.0
CCC(O)CCF + chlorine (ClCl) ⇌ CCC(O)(Cl)CCF + hydrogen chloride (Cl)	chlorination of a saturated carbon	-35.9	-34.4
CCC(O)CCF + methane (C) ⇌ ethane (CC) + CC(O)CCF	exchange of groups with methane	2.5	2.1
CCC(O)CCF + methane (C) ⇌ CCCF + 1-propanol (CCCO)	exchange of groups with methane	7.1	4.9
CCC(O)CCF + chlorine (ClCl) ⇌ CC(Cl)C(O)CCF + hydrogen chloride (Cl)	chlorination of a saturated carbon	-32.1	-30.7
CCC(O)CCF ⇌ CCC(=O)CCF + hydrogen ([H][H])	loss of hydrogen from the alcohol	14.4	5.0
CCC(O)CCF ⇌ CCC=CCF + water (O)	loss of water	12.0	0.8
CCC(O)CCF ⇌ CC=CCCF + water (O)	loss of water	10.6	-0.9
CCCC(N)CCSC + chlorine (ClCl) ⇌ CCCC(N)CC(Cl)SC + hydrogen chloride (Cl)	chlorination of a saturated carbon	-30.6	-30.4
CCCC(N)CCSC + methane (C) ⇌ butane (CCCC) + CSCCCN	exchange of groups with methane	5.3	3.0
CCCC(N)CCSC + chlorine (ClCl) ⇌ CSCCC(N)CC(C)Cl + hydrogen chloride (Cl)	chlorination of a saturated carbon	-32.3	-32.3
CCCC(N)CCSC + hydrogen peroxide (OO) ⇌ CCCC(N)CCS(C)=O + water (O)	oxidation of the sulfur atom with hydrogen peroxide	-52.4	-50.8
CCCC(S)CN(C)C + chlorine (ClCl) ⇌ CCCC(S)CN(C)CCl + hydrogen chloride (Cl)	chlorination of a saturated carbon	-34.0	-33.2
CCCC(S)CN(C)C + methane (C) ⇌ CCCC(C)S + trimethylamine (CN(C)C)	exchange of groups with methane	3.6	1.9
CCCC(S)CN(C)C + chlorine (ClCl) ⇌ CN(C)CC(S)CCCCl + hydrogen chloride (Cl)	chlorination of a saturated carbon	-30.8	-29.5
COC(CN)CCF + chlorine (ClCl) ⇌ NCC(CCF)OCCl + hydrogen chloride (Cl)	chlorination of a saturated carbon	-32.0	-31.2
COC(CN)CCF + methane (C) ⇌ CCCF + COCCN	exchange of groups with methane	5.3	3.0
COC(CN)CCF + chlorine (ClCl) ⇌ COC(CN)C(Cl)CF + hydrogen chloride (Cl)	chlorination of a saturated carbon	-29.3	-28.5
COC(CN)CCF + methane (C) ⇌ methylamine (CN) + COC(C)CCF	exchange of groups with methane	4.3	2.1
COC(CN)CCO + chlorine (ClCl) ⇌ COC(CN)CC(O)Cl + hydrogen chloride (Cl)	chlorination of a saturated carbon	-34.9	-34.8
COC(CN)CCO ⇌ C=CC(CN)OC + water (O)	loss of water	9.8	-2.6
COC(CN)CCO + methane (C) ⇌ ethanol (CCO) + COC(C)CN	exchange of groups with methane	3.9	0.5
COC(CN)CCO + methane (C) ⇌ CCC(CN)OC + methanol (CO)	exchange of groups with methane	7.9	4.5
COC(CN)CCO ⇌ COC(CN)CC=O + hydrogen ([H][H])	loss of hydrogen from the alcohol	18.4	8.5
COC(CN)CCO + chlorine (ClCl) ⇌ COC(CN)C(Cl)CO + hydrogen chloride (Cl)	chlorination of a saturated carbon	-29.9	-30.2
COC(CO)CCCN + chlorine (ClCl) ⇌ COC(Cl)(CO)CCCN + hydrogen chloride (Cl)	chlorination of a saturated carbon	-35.1	-34.1
COC(CO)CCCN + methane (C) ⇌ ethanol (CCO) + COCCCCN	exchange of groups with methane	6.7	4.2
COC(CO)CCCN + methane (C) ⇌ CCC(CO)OC + ethylamine (CCN)	exchange of groups with methane	3.0	0.4
COC(CO)CCCN ⇌ COC(C=O)CCCN + hydrogen ([H][H])	loss of hydrogen from the alcohol	20.0	10.4
COC(CO)CCCN ⇌ C=C(CCCN)OC + water (O)	loss of water	3.2	-7.6
COC(CO)CCCN + chlorine (ClCl) ⇌ COC(CCCN)C(O)Cl + hydrogen chloride (Cl)	chlorination of a saturated carbon	-33.2	-32.9